Computed positions (Å) and forces (eV/Å, ±0.009), distorted molecules. Atoms in the order of the SMILES, hydrogens last

C=C[C@@H](CC(=O)O)N/C=C/c1ccncc1:

Energy above the relaxed shape: 0.58 eV

atom x y z Fx Fy Fz
C1 0.09 1.81 -3.92 -5.45 1.17 -0.26
C2 -0.82 1.65 -2.92 3.67 -0.64 0.57
C3 -0.31 1.15 -1.56 -1.08 -0.21 -0.01
C4 -0.29 2.24 -0.49 0.73 -0.01 -0.46
C5 -1.61 2.89 -0.24 -1.26 -1.14 -0.44
O6 -2.69 2.43 -0.55 0.63 0.31 0.07
O7 -1.49 4.02 0.43 -0.78 1.16 0.67
N8 -1.15 0.05 -1.12 1.53 -0.99 0.51
C9 -0.68 -0.81 -0.13 -2.62 -0.80 -0.50
C10 0.54 -0.95 0.38 0.28 0.08 0.62
C11 0.88 -1.95 1.43 1.06 2.42 -1.91
C12 2.10 -1.78 2.07 0.36 -0.54 0.69
C13 2.46 -2.71 3.04 0.31 -0.23 -0.07
N14 1.74 -3.79 3.38 -0.18 0.77 -0.68
C15 0.58 -3.90 2.69 0.09 -1.30 1.70
C16 0.14 -3.04 1.74 -1.80 -0.50 -0.45
H17 1.05 1.55 -3.91 3.30 -0.88 0.42
H18 -0.33 2.20 -4.84 0.44 -0.11 0.03
H19 -1.84 1.89 -2.98 -1.17 0.38 -0.28
H20 0.72 0.74 -1.66 -0.41 0.31 -0.16
H21 0.08 1.84 0.45 -0.07 0.04 -0.01
H22 0.40 3.02 -0.80 0.27 0.31 0.10
H23 -2.41 4.33 0.61 0.91 -0.30 -0.20
H24 -2.13 0.20 -1.14 -0.56 0.22 0.06
H25 -1.51 -1.53 0.19 1.19 0.96 -0.35
H26 1.29 -0.20 0.11 0.07 -0.41 0.20
H27 2.76 -0.96 1.81 -0.20 -0.14 0.11
H28 3.42 -2.61 3.53 0.07 0.04 0.16
H29 -0.05 -4.73 3.01 0.22 0.04 -0.24
H30 -0.84 -3.22 1.28 0.43 -0.01 0.10

C[C@@H](CCS)OS(C)(=O)=O:

Energy above the relaxed shape: 1.81 eV

atom x y z Fx Fy Fz
C1 -2.30 -0.04 0.41 -0.02 -0.01 -0.01
C2 -0.92 0.36 -0.08 -0.05 -0.01 -0.02
C3 -0.51 1.76 0.35 0.01 -0.01 0.00
C4 0.85 2.19 -0.17 0.00 -0.01 -0.02
S5 0.96 2.34 -1.98 0.00 0.01 0.00
O6 0.06 -0.55 0.52 0.25 -0.38 0.21
S7 0.59 -1.69 -0.42 0.07 1.11 -1.84
C8 1.79 -2.41 0.51 -5.72 -2.44 5.51
O9 -0.49 -2.54 -0.82 0.25 -0.07 0.40
O10 1.42 -1.12 -1.44 -0.45 0.72 -1.01
H11 -3.04 0.62 -0.03 0.01 0.00 0.00
H12 -2.35 0.04 1.49 0.01 0.00 0.00
H13 -2.52 -1.06 0.11 0.00 0.01 0.01
H14 -0.85 0.27 -1.16 0.01 0.00 -0.02
H15 -0.52 1.80 1.44 0.00 0.00 0.01
H16 -1.28 2.45 -0.01 0.00 -0.01 0.00
H17 1.63 1.51 0.16 0.01 -0.01 0.00
H18 1.09 3.18 0.22 0.00 0.01 0.01
H19 1.19 1.05 -2.23 0.00 -0.02 0.01
H20 2.36 -1.83 1.11 2.23 2.01 0.88
H21 0.97 -2.88 1.56 2.09 1.16 -2.64
H22 2.06 -3.35 0.22 1.29 -2.06 -1.47

C=C(C)[C@@H]1O[C@H]1c1ccc(F)cc1:

Energy above the relaxed shape: 1.62 eV

atom x y z Fx Fy Fz
C1 -0.57 0.06 -3.59 2.06 -1.60 -2.17
C2 -0.14 -0.69 -2.60 0.18 -1.20 0.39
C3 0.82 -1.92 -2.76 -3.93 0.98 -0.98
C4 -0.62 -0.41 -1.23 -0.84 -0.42 2.24
O5 -1.51 0.70 -0.96 1.21 -0.30 -0.26
C6 -0.16 0.74 -0.39 -2.27 -1.32 -1.35
C7 -0.08 0.72 1.06 0.44 -0.51 -0.77
C8 -1.13 0.21 1.79 4.98 1.94 5.99
C9 -0.93 0.23 3.25 -2.69 -1.16 -3.58
C10 0.28 0.60 3.77 -1.93 -0.99 0.70
F11 0.34 0.50 5.08 0.68 0.21 1.61
C12 1.33 1.00 3.04 -3.67 -0.66 -4.47
C13 1.11 1.09 1.64 2.16 0.36 2.17
H14 -0.18 -0.12 -4.62 -0.45 0.14 0.80
H15 -1.21 0.84 -3.47 -1.61 1.88 0.46
H16 0.27 -2.79 -2.40 0.39 0.16 -0.12
H17 1.02 -2.04 -3.84 0.54 0.04 0.61
H18 1.58 -1.68 -2.11 2.49 -0.07 0.99
H19 -0.96 -1.27 -0.57 0.64 0.51 -1.05
H20 0.42 1.40 -0.92 1.35 1.42 -0.77
H21 -2.00 0.05 1.40 -4.45 -1.17 -2.04
H22 -1.79 -0.11 3.85 1.00 0.39 -0.09
H23 2.13 1.29 3.50 4.66 1.51 2.14
H24 2.03 1.43 1.12 -0.96 -0.18 -0.44

CS(=O)(=O)CC(=O)NCN:

Energy above the relaxed shape: 0.60 eV

atom x y z Fx Fy Fz
C1 -2.28 0.53 -0.22 0.01 -0.01 -0.02
S2 -1.80 -1.15 -0.03 -0.03 -0.03 -0.05
O3 -2.84 -1.99 -0.55 0.02 0.02 0.01
O4 -1.33 -1.34 1.31 0.01 0.00 0.02
C5 -0.39 -1.30 -1.12 0.00 0.00 0.01
C6 0.73 -0.33 -0.82 -0.01 -0.02 0.07
O7 1.11 0.47 -1.67 0.01 0.01 -0.05
N8 1.28 -0.41 0.41 0.03 -0.02 -0.05
C9 2.31 0.54 0.82 -0.14 0.06 -0.28
N10 1.89 1.90 0.99 -1.19 1.82 -3.79
H11 -2.58 0.70 -1.25 0.00 0.00 0.01
H12 -3.12 0.67 0.46 -0.01 0.01 0.01
H13 -1.45 1.18 0.06 0.00 0.00 0.01
H14 -0.74 -1.15 -2.14 0.00 0.00 0.00
H15 -0.08 -2.34 -0.99 0.00 0.01 0.00
H16 0.77 -0.93 1.11 -0.02 -0.02 0.01
H17 3.09 0.52 0.06 0.00 -0.02 0.01
H18 2.72 0.17 1.75 0.00 0.04 0.05
H19 1.47 2.34 -0.06 1.50 -1.91 4.17
H20 1.16 1.98 1.69 -0.18 0.05 -0.15

C#CC[C@@](O)(C#N)CF:

Energy above the relaxed shape: 3.41 eV

atom x y z Fx Fy Fz
C1 -1.83 -0.11 2.18 0.31 -0.38 -0.16
C2 -1.29 -0.66 1.27 -0.75 1.45 -0.62
C3 -0.71 -0.98 0.02 3.51 -3.07 -1.71
C4 0.41 -0.07 -0.78 -8.84 8.41 12.23
O5 0.71 -0.70 -1.71 9.58 -4.66 -12.65
C6 -0.52 1.19 -1.23 1.12 -0.86 0.97
N7 -1.20 2.08 -1.51 -0.39 0.45 -0.27
C8 1.36 0.50 0.26 3.50 -4.59 -2.25
F9 2.35 1.17 -0.50 -0.62 0.21 0.67
H10 -2.25 0.31 3.01 -0.69 0.58 1.32
H11 -1.31 -1.35 -0.85 -0.34 0.41 1.09
H12 -0.06 -1.91 0.29 -0.80 1.13 -0.80
H13 1.62 -0.09 -2.14 -3.56 -2.86 1.22
H14 0.89 1.05 0.99 -0.80 1.68 1.46
H15 1.94 -0.45 0.69 -1.23 2.09 -0.51

CC(=O)Cc1ccc(C#N)[nH]1:

Energy above the relaxed shape: 1.89 eV

atom x y z Fx Fy Fz
C1 0.33 -1.47 2.96 2.15 -1.48 1.95
C2 0.05 -0.68 1.85 -12.81 2.30 -2.15
O3 -1.37 -0.44 1.66 6.95 -1.16 0.93
C4 0.86 -0.03 0.91 2.81 0.41 -0.88
C5 0.43 0.28 -0.49 -0.53 -0.13 0.09
C6 1.17 0.29 -1.65 0.08 -0.01 0.07
C7 0.31 0.71 -2.70 0.02 0.00 0.04
C8 -0.93 0.93 -2.13 0.10 -0.05 0.16
C9 -2.15 1.33 -2.73 0.00 0.00 0.01
N10 -3.14 1.67 -3.22 -0.03 0.01 -0.02
N11 -0.84 0.68 -0.79 0.01 0.04 -0.19
H12 1.14 -0.94 3.47 0.31 -0.36 0.49
H13 -0.47 -1.69 3.65 -0.19 0.32 -0.44
H14 0.75 -2.40 2.56 0.23 -0.25 0.30
H15 1.19 0.88 1.42 0.22 0.12 -0.07
H16 1.74 -0.68 0.87 0.64 0.33 -0.44
H17 2.21 0.04 -1.73 0.00 0.00 -0.01
H18 0.55 0.83 -3.74 0.01 -0.01 -0.02
H19 -1.60 0.64 -0.13 0.01 -0.10 0.19